Electron affinities of radicals, computed (gas phase, 298.15 K, ±0.5 kcal/mol)

radical	anion	electron affinity (kcal/mol)
[NH]CC1CCC(N)CC1	[NH-]CC1CCC(N)CC1	19.0
[NH]C1CCC(CN)CC1	[NH-]C1CCC(CN)CC1	21.1
[CH2]C(=O)NC1C=CC=CC=C1	[CH2-]C(=O)NC1C=CC=CC=C1	37.6
CSCNC(=O)[C](C)CNC(C)=O	CSCNC(=O)[C-](C)CNC(C)=O	38.5
[CH2]C(=O)NCC(C)C(=O)NCSC	[CH2-]C(=O)NCC(C)C(=O)NCSC	49.7
CC(=O)[N]C1C=CC=CC=C1	CC(=O)[N-]C1C=CC=CC=C1	67.3
CSC[N]C(=O)C(C)CNC(C)=O	CSC[N-]C(=O)C(C)CNC(C)=O	79.0
CSCNC(=O)C(C)C[N]C(C)=O	CSCNC(=O)C(C)C[N-]C(C)=O	80.1